**Calculated proton affinities of CN(C)N1CCC(C#N)CC1=O (isolated molecules, 298.15 K, machine-learned potential, ±0.5 kcal/mol)**

| ion formed | atom | proton affinity (kcal/mol) |
| --- | --- | --- |
| C[NH+](C)N1CCC(C#N)CC1=O | N | 223.6 |
| CN(C)N1CCC(C#N)CC1=[OH+] | O | 219.2 |
| CN(C)N1CCC(C#[NH+])CC1=O | N | 188.7 |